# Computed bond lengths and angles (gas phase, atoms numbered as in the SMILES, hydrogens last)

## CC(=O)N/C=N\C[N+](=O)[O-]

{"bond": "C1-C2", "length_angstrom": 1.503}
{"bond": "C2=O3", "length_angstrom": 1.208}
{"bond": "C2-N4", "length_angstrom": 1.394}
{"bond": "N4-C5", "length_angstrom": 1.376}
{"bond": "C5=N6", "length_angstrom": 1.279}
{"bond": "N6-C7", "length_angstrom": 1.438}
{"bond": "C7-N8", "length_angstrom": 1.512}
{"bond": "N8=O9", "length_angstrom": 1.212}
{"bond": "N8-O10", "length_angstrom": 1.231}
{"bond": "C1-H11", "length_angstrom": 1.089}
{"bond": "C1-H12", "length_angstrom": 1.089}
{"bond": "C1-H13", "length_angstrom": 1.084}
{"bond": "N4-H14", "length_angstrom": 1.011}
{"bond": "C5-H15", "length_angstrom": 1.082}
{"bond": "C7-H16", "length_angstrom": 1.083}
{"bond": "C7-H17", "length_angstrom": 1.092}

{"angle": "C1-C2-O3", "value_degrees": 124.4}
{"angle": "C1-C2-N4", "value_degrees": 113.7}
{"angle": "O3-C2-N4", "value_degrees": 121.9}
{"angle": "C2-N4-C5", "value_degrees": 121.4}
{"angle": "N4-C5-N6", "value_degrees": 127.5}
{"angle": "C5-N6-C7", "value_degrees": 118.6}
{"angle": "N6-C7-N8", "value_degrees": 111.6}
{"angle": "C7-N8-O9", "value_degrees": 118.2}
{"angle": "C7-N8-O10", "value_degrees": 116.9}
{"angle": "O9-N8-O10", "value_degrees": 124.9}

## C=C[P@@H]CC(=C)C

{"bond": "C1=C2", "length_angstrom": 1.335}
{"bond": "C2-P3", "length_angstrom": 1.816}
{"bond": "P3-C4", "length_angstrom": 1.864}
{"bond": "C4-C5", "length_angstrom": 1.499}
{"bond": "C5=C6", "length_angstrom": 1.336}
{"bond": "C5-C7", "length_angstrom": 1.500}
{"bond": "C1-H8", "length_angstrom": 1.082}
{"bond": "C1-H9", "length_angstrom": 1.082}
{"bond": "C2-H10", "length_angstrom": 1.085}
{"bond": "P3-H11", "length_angstrom": 1.415}
{"bond": "C4-H12", "length_angstrom": 1.091}
{"bond": "C4-H13", "length_angstrom": 1.093}
{"bond": "C6-H14", "length_angstrom": 1.081}
{"bond": "C6-H15", "length_angstrom": 1.082}
{"bond": "C7-H16", "length_angstrom": 1.091}
{"bond": "C7-H17", "length_angstrom": 1.092}
{"bond": "C7-H18", "length_angstrom": 1.088}

{"angle": "C1-C2-P3", "value_degrees": 120.5}
{"angle": "C2-P3-C4", "value_degrees": 100.7}
{"angle": "P3-C4-C5", "value_degrees": 116.5}
{"angle": "C4-C5-C6", "value_degrees": 121.4}
{"angle": "C4-C5-C7", "value_degrees": 116.7}
{"angle": "C6-C5-C7", "value_degrees": 121.9}

## N#CCc1ccc(CCl)s1

{"bond": "N1#C2", "length_angstrom": 1.156}
{"bond": "C2-C3", "length_angstrom": 1.467}
{"bond": "C3-C4", "length_angstrom": 1.501}
{"bond": "C4:C5", "length_angstrom": 1.365}
{"bond": "C5:C6", "length_angstrom": 1.421}
{"bond": "C6:C7", "length_angstrom": 1.366}
{"bond": "C7-C8", "length_angstrom": 1.483}
{"bond": "C8-Cl9", "length_angstrom": 1.798}
{"bond": "C7:S10", "length_angstrom": 1.720}
{"bond": "S10:C4", "length_angstrom": 1.718}
{"bond": "C3-H11", "length_angstrom": 1.090}
{"bond": "C3-H12", "length_angstrom": 1.089}
{"bond": "C5-H13", "length_angstrom": 1.080}
{"bond": "C6-H14", "length_angstrom": 1.080}
{"bond": "C8-H15", "length_angstrom": 1.085}
{"bond": "C8-H16", "length_angstrom": 1.085}

{"angle": "N1-C2-C3", "value_degrees": 179.5}
{"angle": "C2-C3-C4", "value_degrees": 112.7}
{"angle": "C3-C4-C5", "value_degrees": 127.1}
{"angle": "C3-C4-S10", "value_degrees": 121.5}
{"angle": "C5-C4-S10", "value_degrees": 111.4}
{"angle": "C4-C5-C6", "value_degrees": 112.6}
{"angle": "C5-C6-C7", "value_degrees": 112.8}
{"angle": "C6-C7-C8", "value_degrees": 127.4}
{"angle": "C6-C7-S10", "value_degrees": 111.2}
{"angle": "C8-C7-S10", "value_degrees": 121.4}
{"angle": "C7-C8-Cl9", "value_degrees": 112.0}
{"angle": "C7-S10-C4", "value_degrees": 92.0}

## COc1ccc([C@@](N)(O)CB(O)O)cc1

{"bond": "C1-O2", "length_angstrom": 1.414}
{"bond": "O2-C3", "length_angstrom": 1.359}
{"bond": "C3:C4", "length_angstrom": 1.394}
{"bond": "C4:C5", "length_angstrom": 1.385}
{"bond": "C5:C6", "length_angstrom": 1.397}
{"bond": "C6-C7", "length_angstrom": 1.519}
{"bond": "C7-N8", "length_angstrom": 1.460}
{"bond": "C7-O9", "length_angstrom": 1.429}
{"bond": "C7-C10", "length_angstrom": 1.531}
{"bond": "C10-B11", "length_angstrom": 1.587}
{"bond": "B11-O12", "length_angstrom": 1.363}
{"bond": "B11-O13", "length_angstrom": 1.357}
{"bond": "C6:C14", "length_angstrom": 1.390}
{"bond": "C14:C15", "length_angstrom": 1.392}
{"bond": "C15:C3", "length_angstrom": 1.392}
{"bond": "C1-H16", "length_angstrom": 1.091}
{"bond": "C1-H17", "length_angstrom": 1.091}
{"bond": "C1-H18", "length_angstrom": 1.085}
{"bond": "C4-H19", "length_angstrom": 1.080}
{"bond": "C5-H20", "length_angstrom": 1.080}
{"bond": "N8-H21", "length_angstrom": 1.013}
{"bond": "N8-H22", "length_angstrom": 1.014}
{"bond": "O9-H23", "length_angstrom": 0.960}
{"bond": "C10-H24", "length_angstrom": 1.090}
{"bond": "C10-H25", "length_angstrom": 1.100}
{"bond": "O12-H26", "length_angstrom": 0.960}
{"bond": "O13-H27", "length_angstrom": 0.973}
{"bond": "C14-H28", "length_angstrom": 1.080}
{"bond": "C15-H29", "length_angstrom": 1.079}

{"angle": "C1-O2-C3", "value_degrees": 116.9}
{"angle": "O2-C3-C4", "value_degrees": 115.9}
{"angle": "O2-C3-C15", "value_degrees": 124.5}
{"angle": "C4-C3-C15", "value_degrees": 119.6}
{"angle": "C3-C4-C5", "value_degrees": 120.2}
{"angle": "C4-C5-C6", "value_degrees": 120.9}
{"angle": "C5-C6-C7", "value_degrees": 122.4}
{"angle": "C5-C6-C14", "value_degrees": 118.2}
{"angle": "C7-C6-C14", "value_degrees": 119.3}
{"angle": "C6-C7-N8", "value_degrees": 109.7}
{"angle": "C6-C7-O9", "value_degrees": 106.0}
{"angle": "C6-C7-C10", "value_degrees": 111.3}
{"angle": "N8-C7-O9", "value_degrees": 111.4}
{"angle": "N8-C7-C10", "value_degrees": 108.5}